## Enthalpies of isomers, computed (gas phase, 298.15 K)

### C5H10OS2 (±0.008 eV)

isomer	ΔH relative to the lowest isomer listed (eV)
C[C@@H]1SC[C@H](CO)S1	0.000
C[C@@H]1SC[C@@H](CO)S1	0.000

### C14H26N2OSi (±0.03 eV)

isomer	ΔH relative to the lowest isomer listed (eV)
CN(C)[C@@H]1CO[C@@H](C#N)[C@H]2CCC[C@]21[Si](C)(C)C	0.000
CN(O)c1ccc(C(C)(C)C)c([Si](C)(C)C)c1N	0.608

### C6H11FO2 (±0.008 eV)

isomer	ΔH relative to the lowest isomer listed (eV)
COC[C@@H](F)C[C@H]1CO1	0.004
COC[C@@H](F)C[C@@H]1CO1	0.000

### C7H13BO3 (±0.009 eV)

isomer	ΔH relative to the lowest isomer listed (eV)
OB(O)[C@@H]1CC[C@@H]2CCO[C@H]21	0.631
OB(O)[C@@H]1CC[C@@H]2CCO[C@@H]21	0.000
OB(O)[C@@H]1CC[C@H]2CCO[C@H]21	0.146
OB(O)[C@@H]1CC[C@H]2CCO[C@@H]21	0.542

### C12H17N7OS (±0.04 eV)

isomer	ΔH relative to the lowest isomer listed (eV)
CC(=O)N[C@@H](Cc1nc2c([nH]1)CCN2)[C@@H](C)c1nnsn1	0.000
c1nnc(/N=N/c2cnoc2CS[C@@H]2CCCCCN2)[nH]1	3.202
C#C[C@@H](NC)C(=O)N[C@H]1CS[C@@H](NN)c2nnc(C)nc21	3.117
CNc1csc(Nc2nnnc3c2CN(CN)C[C@@H]3O)c1	2.117

### C4H11N3OS (±0.018 eV)

isomer	ΔH relative to the lowest isomer listed (eV)
CSNC(=O)NN(C)C	0.823
NN[C@@H]1CCS[C@H]1NO	2.555
NCNC(=S)NCCO	0.000

### C10H21OPSi (±0.01 eV)

isomer	ΔH relative to the lowest isomer listed (eV)
C=C(CO/C=C/[Si](C)(C)C)P(C)C	0.000
C=C(CO/C=C\[Si](C)(C)C)P(C)C	0.052

### C5H8N2O5S (±0.02 eV)

isomer	ΔH relative to the lowest isomer listed (eV)
CS[C@@]1([N+](=O)[O-])OCC[C@H]1[N+](=O)[O-]	3.224
CS(=O)(=O)[C@@H]1CC(=O)N([N+](=O)[O-])C1	0.918
CS(=O)(=O)N1C[C@@H]([N+](=O)[O-])CC1=O	0.000